Bond lengths and angles of O=C(O)c1nc([C@H](OC(F)(F)F)c2ccccc2)n[nH]1 (computed, isolated molecules, atoms numbered as in the SMILES, hydrogens last)

bond: length (Å)
O1=C2: 1.199
C2-O3: 1.332
C2-C4: 1.481
C4:N5: 1.319
N5:C6: 1.359
C6-C7: 1.497
C7-O8: 1.440
O8-C9: 1.341
C9-F10: 1.337
C9-F11: 1.319
C9-F12: 1.337
C7-C13: 1.506
C13:C14: 1.391
C14:C15: 1.391
C15:C16: 1.390
C16:C17: 1.392
C17:C18: 1.389
C6:N19: 1.324
N19:N20: 1.344
N20:C4: 1.337
C18:C13: 1.393

angle: value (degrees)
O1-C2-O3: 124.0
O1-C2-C4: 122.4
O3-C2-C4: 113.7
C2-C4-N5: 125.8
C2-C4-N20: 123.7
N5-C4-N20: 110.5
C4-N5-C6: 102.4
N5-C6-C7: 124.0
N5-C6-N19: 114.6
C7-C6-N19: 121.3
C6-C7-O8: 110.3
C6-C7-C13: 111.4
O8-C7-C13: 107.6
C7-O8-C9: 115.7